## Electron affinities of radicals, calculated (gas phase, 298.15 K, machine-learned potential, ±0.02 eV)

radical: anion, electron affinity (eV)
- O=C[C]1CCN(C=O)C1: O=C[C-]1CCN(C=O)C1, 2.166
- CN(C)[CH]S(=O)(=O)NCBr: CN(C)[CH-]S(=O)(=O)NCBr, 1.814
- [C]#CCC1C(=O)NC(=O)C1S: [C-]#CCC1C(=O)NC(=O)C1S, 3.661
- C#CC[C]1C(=O)NC(=O)C1S: C#CC[C-]1C(=O)NC(=O)C1S, 2.555
- C#CCC1[C](S)C(=O)NC1=O: C#CCC1C(=O)NC(=O)[C-]1S, 2.236
- C#CCC1C(=O)NC(=O)C1[S]: C#CCC1C(=O)NC(=O)C1[S-], 2.975
- [CH2]C(=O)OC(C=C)c1ccc(C#N)cc1: C=CC(OC([CH2-])=O)c1ccc(C#N)cc1, 2.277
- COc1ccc([CH]C(=O)C=CC(C)C)cc1: COc1ccc([CH-]C(=O)C=CC(C)C)cc1, 2.050
- [N-]=[N+]=CCC(=O)[CH]C(=O)O: [N-]=[N+]=CCC(=O)[CH-]C(=O)O, 3.504
- [N-]=[N+]=CCC(=O)CC([O])=O: [N-]=[N+]=CCC(=O)CC(=O)[O-], 4.075
- CC(C)(CCc1ccccc1)C([O])=O: CC(C)(CCc1ccccc1)C(=O)[O-], 3.581
- [C]#CC=CCO: [C-]#CC=CCO, 3.398
- C#CC=CC[O]: C#CC=CC[O-], 2.287
- C[N]c1c(C(C)(C)CC#N)ccc(NC(C)C)c1C(C)=O: C[N-]c1c(C(C)(C)CC#N)ccc(NC(C)C)c1C(C)=O, 2.468
- CNc1c(C(C)(C)[CH]C#N)ccc(NC(C)C)c1C(C)=O: CNc1c(C(C)(C)[CH-]C#N)ccc(NC(C)C)c1C(C)=O, 2.128
- CNc1c(C(C)(C)CC#N)ccc([N]C(C)C)c1C(C)=O: CNc1c(C(C)(C)CC#N)ccc([N-]C(C)C)c1C(C)=O, 2.428
- [CH2]C(=O)c1c(NC(C)C)ccc(C(C)(C)CC#N)c1NC: [CH2-]C(=O)c1c(NC(C)C)ccc(C(C)(C)CC#N)c1NC, 2.652